## Bonds broken and formed (computed, gas phase, 298.15 K, bond dissociation enthalpies in kJ/mol, ±2 kJ/mol)

CCCCC(C)O[N+](=O)[O-] + hydrogen peroxide, OO -> 1-propanol, CCCO + CC(CO)O[N+](=O)[O-]: ΔH -204 kJ/mol
  broken: C-C in CCCCC(C)O[N+](=O)[O-] 378, O-O in hydrogen peroxide, OO 210
  formed: C-O in 1-propanol, CCCO 393, C-O in CC(CO)O[N+](=O)[O-] 399

O=[N+]([O-])COC(F)(F)F + methane, C -> CC[N+](=O)[O-] + OC(F)(F)F: ΔH -52 kJ/mol
  broken: C-O in O=[N+]([O-])COC(F)(F)F 391, C-H in methane, C 438
  formed: C-C in CC[N+](=O)[O-] 381, O-H in OC(F)(F)F 500

CC(=O)Oc1nc2ccc(C(N)=O)cc2[nH]1 + hydrogen chloride, Cl -> CC(=O)OCl + NC(=O)c1ccc2nc[nH]c2c1: ΔH 194 kJ/mol
  broken: O-C in CC(=O)Oc1nc2ccc(C(N)=O)cc2[nH]1 445, Cl-H in hydrogen chloride, Cl 431
  formed: O-Cl in CC(=O)OCl 197, C-H in NC(=O)c1ccc2nc[nH]c2c1 485